Calculated isomers (isolated molecules, 298.15 K):

**C7H7NO2S (±2 kJ/mol)**

{"isomer": "CSc1ccc(C(=O)O)cn1", "delta_h_relative_to_the_lowest_isomer_listed_kj_per_mol": 0}
{"isomer": "CC(=O)c1cscc1C(N)=O", "delta_h_relative_to_the_lowest_isomer_listed_kj_per_mol": 5}
{"isomer": "COC(=O)c1ccc(S)nc1", "delta_h_relative_to_the_lowest_isomer_listed_kj_per_mol": 41}
{"isomer": "CC(=O)Oc1cccnc1S", "delta_h_relative_to_the_lowest_isomer_listed_kj_per_mol": 45}
{"isomer": "COC(=O)c1cc(S)ccn1", "delta_h_relative_to_the_lowest_isomer_listed_kj_per_mol": 58}
{"isomer": "O=C(Cc1cccs1)/N=C\\O", "delta_h_relative_to_the_lowest_isomer_listed_kj_per_mol": 68}
{"isomer": "O=C(O)c1csc(C2CC2)n1", "delta_h_relative_to_the_lowest_isomer_listed_kj_per_mol": 76}
{"isomer": "O=C(O)c1nc(C2CC2)cs1", "delta_h_relative_to_the_lowest_isomer_listed_kj_per_mol": 89}
{"isomer": "NC(=O)[C@H]1O[C@@H]1c1cccs1", "delta_h_relative_to_the_lowest_isomer_listed_kj_per_mol": 131}
{"isomer": "CC(=O)O/N=C\\c1cccs1", "delta_h_relative_to_the_lowest_isomer_listed_kj_per_mol": 199}
{"isomer": "CSc1ccccc1[N+](=O)[O-]", "delta_h_relative_to_the_lowest_isomer_listed_kj_per_mol": 337}
{"isomer": "O=[N+]([O-])/C=C/Cc1cccs1", "delta_h_relative_to_the_lowest_isomer_listed_kj_per_mol": 387}

**C11H14S (±0.9 kJ/mol)**

{"isomer": "C=C(C)[C@H]1CC[C@@H]1c1cccs1", "delta_h_relative_to_the_lowest_isomer_listed_kj_per_mol": 0}
{"isomer": "C=C(C)[C@H]1CC[C@H]1c1cccs1", "delta_h_relative_to_the_lowest_isomer_listed_kj_per_mol": 8}

**C14H15N3O5 (±4 kJ/mol)**

{"isomer": "COC(=O)[C@H]1C[C@H](OC(=O)c2ccc3onnc3c2)CCN1", "delta_h_relative_to_the_lowest_isomer_listed_kj_per_mol": 0}
{"isomer": "COc1[nH]c(C(=O)NC2CCC2)cc1OC(=O)c1cnco1", "delta_h_relative_to_the_lowest_isomer_listed_kj_per_mol": 47}

**C4H6N4O2 (±0.8 kJ/mol)**

{"isomer": "O/N=C\\c1[nH]ncc1NO", "delta_h_relative_to_the_lowest_isomer_listed_kj_per_mol": 0}
{"isomer": "O/N=C/c1[nH]ncc1NO", "delta_h_relative_to_the_lowest_isomer_listed_kj_per_mol": 5}